Computed conformers (isolated molecules, atoms numbered as in the SMILES, hydrogens last, ±0.1 kcal/mol)

C=CO[C@@H](/C=C/Cc1ccccc1)CC(C)=O:

conformer,shape,energy above the lowest (kcal/mol)
1,C1-C2-O3-C4 -7°; C2-O3-C4-C5 82°; O3-C4-C5-C6 5°; C5-C6-C7-C8 -115°; C6-C7-C8-C9 60°,0.00
2,C1-C2-O3-C4 -2°; C2-O3-C4-C5 161°; O3-C4-C5-C6 -132°; C5-C6-C7-C8 3°; C6-C7-C8-C9 92°,0.15
3,C1-C2-O3-C4 0°; C2-O3-C4-C5 161°; O3-C4-C5-C6 3°; C5-C6-C7-C8 -113°; C6-C7-C8-C9 -115°,0.25
4,C1-C2-O3-C4 -5°; C2-O3-C4-C5 79°; O3-C4-C5-C6 10°; C5-C6-C7-C8 115°; C6-C7-C8-C9 102°,0.29
5,C1-C2-O3-C4 0°; C2-O3-C4-C5 159°; O3-C4-C5-C6 3°; C5-C6-C7-C8 121°; C6-C7-C8-C9 131°,0.80

FC(F)(F)Oc1ccc(S)cc1:

conformer,shape,energy above the lowest (kcal/mol)
1,F1-C2-O5-C6 60°; C2-O5-C6-C7 1°; C8-C9-S10-H15 2°,0.00
2,F1-C2-O5-C6 61°; C2-O5-C6-C7 1°; C8-C9-S10-H15 -148°,0.09

F[C@@H]1CNC[C@@H](O[C@@H]2CC[C@H]3CCCCC[C@H]3NC2)C1:

conformer,shape,energy above the lowest (kcal/mol)
1,C5-C6-O7-C8 -155°; C6-O7-C8-C9 -152°; F1 on C2 axial; O7 on C6 equatorial,0.00
2,C5-C6-O7-C8 -110°; C6-O7-C8-C9 -170°; F1 on C2 axial; O7 on C6 equatorial,0.22
3,C5-C6-O7-C8 -84°; C6-O7-C8-C9 -72°; F1 on C2 axial; O7 on C6 equatorial,0.63
4,C5-C6-O7-C8 -85°; C6-O7-C8-C9 -72°; F1 on C2 equatorial; O7 on C6 axial,2.92
5,C5-C6-O7-C8 -123°; C6-O7-C8-C9 -163°; F1 on C2 axial; O7 on C6 equatorial,3.82

F[C@@H]1CNC[C@@H](O[C@H]2CC[C@@H]3CCCCC[C@H]3NC2)C1:

conformer,shape,energy above the lowest (kcal/mol)
1,C5-C6-O7-C8 -107°; C6-O7-C8-C9 68°; F1 on C2 axial; O7 on C6 equatorial,0.00
2,C5-C6-O7-C8 -88°; C6-O7-C8-C9 153°; F1 on C2 equatorial; O7 on C6 axial,2.28
3,C5-C6-O7-C8 -158°; C6-O7-C8-C9 84°; F1 on C2 equatorial; O7 on C6 axial,2.89
4,C5-C6-O7-C8 -126°; C6-O7-C8-C9 -64°; F1 on C2 equatorial; O7 on C6 axial,3.40
5,C5-C6-O7-C8 174°; C6-O7-C8-C9 66°; F1 on C2 equatorial; O7 on C6 axial,3.78

CS(=O)(=O)/C(=N/O)c1cn[nH]c1:

conformer,shape,energy above the lowest (kcal/mol)
1,C1-S2-C5-N6 1°; C5-N6-O7-H16 180°; S2-C5-C8-C9 -176°,0.00
2,C1-S2-C5-N6 1°; C5-N6-O7-H16 -180°; S2-C5-C8-C9 -1°,0.55
3,C1-S2-C5-N6 101°; C5-N6-O7-H16 -177°; S2-C5-C8-C9 158°,2.08

CS(=O)(=O)/C(=N\O)c1cn[nH]c1:

conformer,shape,energy above the lowest (kcal/mol)
1,C1-S2-C5-N6 -60°; C5-N6-O7-H16 -178°; S2-C5-C8-C9 175°,0.00
2,C1-S2-C5-N6 103°; C5-N6-O7-H16 5°; S2-C5-C8-C9 151°; hydrogen bond O7-H···O3 1.74 Å,0.18
3,C1-S2-C5-N6 62°; C5-N6-O7-H16 176°; S2-C5-C8-C9 -23°,1.72
4,C1-S2-C5-N6 -61°; C5-N6-O7-H16 -178°; S2-C5-C8-C9 2°,1.84